Reaction thermochemistry (computed, gas phase, 298.15 K, ±3 kJ/mol)

{"reaction": "COC(=O)CC(=O)CNC(C)=O + O = COC(=O)CC(O)(O)CNC(C)=O", "heat_of_reaction_kj_per_mol": -45.6}
{"reaction": "COC(=O)CC(=O)CNC(C)=O + NO = COC(=O)CC(CNC(C)=O)=NO + O", "heat_of_reaction_kj_per_mol": -51.6}
{"reaction": "COC(=O)CC(=O)CNC(C)=O + C#N = COC(=O)CC(O)(C#N)CNC(C)=O", "heat_of_reaction_kj_per_mol": -63.3}
{"reaction": "COC(=O)CC(=O)CNC(C)=O + O = CC(=O)O + COC(=O)CC(=O)CN", "heat_of_reaction_kj_per_mol": 25.5}
{"reaction": "COC(=O)CC(=O)CNC(C)=O + C = CC(=O)NCC=O + CCC(=O)OC", "heat_of_reaction_kj_per_mol": 31.6}
{"reaction": "COC(=O)CC(=O)CNC(C)=O + O = CC(=O)NCC(=O)CC(=O)O + CO", "heat_of_reaction_kj_per_mol": 23.9}
{"reaction": "COC(=O)CC(=O)CNC(C)=O + CO = COC(=O)CC(O)(CNC(C)=O)OC", "heat_of_reaction_kj_per_mol": -55.5}
{"reaction": "COC(=O)CC(=O)CNC(C)=O + ClCl = COC(=O)C(Cl)C(=O)CNC(C)=O + Cl", "heat_of_reaction_kj_per_mol": -100.4}
{"reaction": "CSCOC(=O)CNC(C)=O + O = CC(=O)O + CSCOC(=O)CN", "heat_of_reaction_kj_per_mol": 21.8}
{"reaction": "CSCOC(=O)CNC(C)=O + ClCl = CSCOC(=O)C(Cl)NC(C)=O + Cl", "heat_of_reaction_kj_per_mol": -102.5}
{"reaction": "CSCOC(=O)CNC(C)=O + ClCl = CSC(Cl)OC(=O)CNC(C)=O + Cl", "heat_of_reaction_kj_per_mol": -112.7}
{"reaction": "CSCOC(=O)CNC(C)=O + OO = CC(=O)NCC(=O)OCS(C)=O + O", "heat_of_reaction_kj_per_mol": -205.7}
{"reaction": "CSCOC(=O)CNC(C)=O + C = CCNC(C)=O + CSCOC=O", "heat_of_reaction_kj_per_mol": 41.0}
{"reaction": "CSCOC(=O)CNC(C)=O + O = CC(=O)NCC(=O)O + CSCO", "heat_of_reaction_kj_per_mol": 7.6}
{"reaction": "CSCOC(=O)CNC(C)=O + C = CNC(C)=O + CSCOC(C)=O", "heat_of_reaction_kj_per_mol": 15.7}